## Enthalpies of isomers, computed (isolated molecules, 298.15 K)

### C6H10OS (±0.8 kJ/mol)

isomer                   ΔH relative to the lowest isomer listed (kJ/mol)
C[S@@](=O)[C@H]1C=CCC1   0.0
C[S@@](=O)[C@@H]1C=CCC1  1.4

### C9H8O (±0.8 kJ/mol)

isomer                   ΔH relative to the lowest isomer listed (kJ/mol)
C#C/C=C\[C@@H](C=O)CC#C  0.0
C#C/C=C/[C@@H](C=O)CC#C  4.0

### C15H20O2 (±1.1 kJ/mol)

isomer                               ΔH relative to the lowest isomer listed (kJ/mol)
C=C[C@@H](CCO)C[C@H](C=C)Oc1ccccc1   0.0
C=C[C@@H](CCO)C[C@@H](C=C)Oc1ccccc1  1.2

### C15H26N2O4S3 (±1.4 kJ/mol)

isomer                                                         ΔH relative to the lowest isomer listed (kJ/mol)
C[C@@H](CC(C)(C)[C@H]1CCC[C@@H]1S(C)(=O)=O)c1scnc1S(N)(=O)=O   0.0
C[C@@H](CC(C)(C)[C@@H]1CCC[C@H]1S(C)(=O)=O)c1scnc1S(N)(=O)=O   5.4
C[C@@H](CC(C)(C)[C@H]1CCC[C@H]1S(C)(=O)=O)c1scnc1S(N)(=O)=O    16.6
C[C@@H](CC(C)(C)[C@@H]1CCC[C@@H]1S(C)(=O)=O)c1scnc1S(N)(=O)=O  21.1

### C7H12F2S (±0.8 kJ/mol)

isomer                           ΔH relative to the lowest isomer listed (kJ/mol)
CC[C@@H]1C[C@H](C(F)F)[C@H]1S    0.0
CC[C@@H]1C[C@@H](C(F)F)[C@H]1S   2.8
CC[C@@H]1C[C@@H](C(F)F)[C@@H]1S  4.6
CC[C@@H]1C[C@H](C(F)F)[C@@H]1S   8.7

### C11H18O (±2 kJ/mol)

isomer                                   ΔH relative to the lowest isomer listed (kJ/mol)
C1CC[C@@H]2[C@@H](C1)C[C@@H]1OCC[C@H]21  0.0
C1CC[C@@]23CCO[C@@H]2CC[C@H]3C1          3.2
CCc1cc(C)oc1C(C)(C)C                     22.9
CC(=O)C1=CCC[C@@H]1C(C)(C)C              23.4
C1CC[C@@H]2C[C@@H]3OC[C@@H]3C[C@H]2C1    70.5
C=CC[C@H]1CC[C@H]([C@@H]2CO2)CC1         153.2
C=C[C@@H](O/C=C/C(=C)C)C(C)C             178.5
C=C[C@@H](CC)C[C@H](C=C)[C@H]1CO1        239.0

### C4H7N3O3S (±2 kJ/mol)

isomer                    ΔH relative to the lowest isomer listed (kJ/mol)
CC(=O)ONC(=S)NC(N)=O      0.0
COc1nc(S(N)(=O)=O)c[nH]1  38.4
CS(=O)(=O)c1ncoc1NN       167.4
NS(=O)(=O)c1ccc(NO)[nH]1  186.1

### C9H11N3O2S3 (±3 kJ/mol)

isomer                           ΔH relative to the lowest isomer listed (kJ/mol)
C=C[C@@]1(C(=O)NCc2snnc2O)CSCS1  0.0
CSc1ncc(OCc2snnc2CCO)s1          80.1